Enthalpies of homolysis (calculated, isolated molecules, 298.15 K, from a machine-learned potential, ±0.5 kcal/mol)

COCCSCCOC:

bond: radicals formed; enthalpy of homolysis (kcal/mol)
- C-S: [CH2]COC + COCC[S]; 73.2
- C-C: [CH2]OC + [CH2]SCCOC; 78.1
- C-O: methyl radical, [CH3] + COCCSCC[O]; 82.7
- C-O: methoxy radical, C[O] + [CH2]CSCCOC; 84.2
- C-H: COC[CH]SCCOC + hydrogen atom, [H]; 92.7
- C-H: CO[CH]CSCCOC + hydrogen atom, [H]; 93.4
- C-H: [CH2]OCCSCCOC + hydrogen atom, [H]; 96.0

N#CCC=CCCl:

- C-Cl: [CH2]C=CCC#N + chlorine atom, [Cl]; 69.6
- C-H: N#C[CH]C=CCCl + hydrogen atom, [H]; 81.7
- C-H: N#CCC=C[CH]Cl + hydrogen atom, [H]; 84.0
- C-C: [CH2]C#N + [CH]=CCCl; 94.5
- C-C: [CH]=CCC#N + [CH2]Cl; 100.3
- C-C: [C]#N + [CH2]C=CCCl; 105.1
- C-H: N#CCC=[C]CCl + hydrogen atom, [H]; 109.5
- C-H: N#CC[C]=CCCl + hydrogen atom, [H]; 111.2

O=CCCCC=O:

- C-C: [CH2]C=O + [CH2]CC=O; 83.4
- C-C: formyl radical, [CH]=O + [CH2]CCC=O; 84.6
- C-H: O=[C]CCCC=O + hydrogen atom, [H]; 89.5
- C-H: O=C[CH]CCC=O + hydrogen atom, [H]; 90.8
- C-H: O=CC[CH]CC=O + hydrogen atom, [H]; 99.9

COc1ccc(S(C)(=O)=O)nn1:

- C-S: COc1ccc([S](=O)=O)nn1 + methyl radical, [CH3]; 74.0
- C-S: COc1cc[c]nn1 + C[S](=O)=O; 77.7
- C-O: methyl radical, [CH3] + CS(=O)(=O)c1ccc([O])nn1; 79.2
- C-H: [CH2]Oc1ccc(S(C)(=O)=O)nn1 + hydrogen atom, [H]; 99.6
- C-H: [CH2]S(=O)(=O)c1ccc(OC)nn1 + hydrogen atom, [H]; 104.9
- C-O: methoxy radical, C[O] + CS(=O)(=O)c1cc[c]nn1; 106.9
- C-H: COc1[c]cc(S(C)(=O)=O)nn1 + hydrogen atom, [H]; 113.7
- C-H: COc1c[c]c(S(C)(=O)=O)nn1 + hydrogen atom, [H]; 114.5

NNc1ocnc1F:

- N-N: amino radical, [NH2] + [NH]c1ocnc1F; 42.1
- N-H: N[N]c1ocnc1F + hydrogen atom, [H]; 69.7
- N-H: [NH]Nc1ocnc1F + hydrogen atom, [H]; 84.0
- C-N: [NH]N + Fc1[c]ocn1; 92.8
- C-H: NNc1o[c]nc1F + hydrogen atom, [H]; 118.4
- C-F: NNc1[c]nco1 + fluorine atom, [F]; 128.5

c1ccc(Cc2ccncc2C2CC2)cc1:

- C-H: [CH](c1ccccc1)c1ccncc1C1CC1 + hydrogen atom, [H]; 84.3
- C-C: benzyl radical, [CH2]c1ccccc1 + [c]1ccncc1C1CC1; 90.3
- C-C: phenyl radical, [c]1ccccc1 + [CH2]c1ccncc1C1CC1; 92.2
- C-H: c1ccc(Cc2ccncc2[C]2CC2)cc1 + hydrogen atom, [H]; 96.9
- C-H: [c]1nccc(Cc2ccccc2)c1C1CC1 + hydrogen atom, [H]; 106.5
- C-H: [c]1cc(Cc2ccccc2)c(C2CC2)cn1 + hydrogen atom, [H]; 107.3
- C-H: [CH]1CC1c1cnccc1Cc1ccccc1 + hydrogen atom, [H]; 108.8
- C-H: [c]1cccc(Cc2ccncc2C2CC2)c1 + hydrogen atom, [H]; 112.5
- C-H: [c]1cncc(C2CC2)c1Cc1ccccc1 + hydrogen atom, [H]; 112.8
- C-H: [c]1ccc(Cc2ccncc2C2CC2)cc1 + hydrogen atom, [H]; 113.0
- C-H: [c]1ccccc1Cc1ccncc1C1CC1 + hydrogen atom, [H]; 113.0
- C-C: [c]1cnccc1Cc1ccccc1 + [CH]1CC1; 113.4

O=C(NCBr)c1cccc(F)c1:

- C-Br: [CH2]NC(=O)c1cccc(F)c1 + bromine atom, [Br]; 63.7
- C-N: [NH]C(=O)c1cccc(F)c1 + [CH2]Br; 94.2
- C-H: O=C(N[CH]Br)c1cccc(F)c1 + hydrogen atom, [H]; 95.4
- C-N: O=[C]c1cccc(F)c1 + [NH]CBr; 96.0
- C-C: O=[C]NCBr + Fc1c[c]ccc1; 102.1
- N-H: O=C([N]CBr)c1cccc(F)c1 + hydrogen atom, [H]; 107.0
- C-H: O=C(NCBr)c1[c]ccc(F)c1 + hydrogen atom, [H]; 111.7
- C-H: O=C(NCBr)c1c[c]cc(F)c1 + hydrogen atom, [H]; 113.4
- C-H: O=C(NCBr)c1[c]c(F)ccc1 + hydrogen atom, [H]; 113.5
- C-H: O=C(NCBr)c1cc[c]c(F)c1 + hydrogen atom, [H]; 115.6
- C-F: O=C(NCBr)c1c[c]ccc1 + fluorine atom, [F]; 126.3

CN(C)c1cccnc1[N+](=O)[O-]:

- C-N: CN(C)c1[c]nccc1 + O=[N+][O-]; 59.8
- C-N: methyl radical, [CH3] + C[N]c1cccnc1[N+](=O)[O-]; 70.5
- C-H: [CH2]N(C)c1cccnc1[N+](=O)[O-] + hydrogen atom, [H]; 90.3
- C-N: C[N]C + O=[N+]([O-])c1[c]cccn1; 93.4
- C-H: CN(C)c1cc[c]nc1[N+](=O)[O-] + hydrogen atom, [H]; 110.0
- C-H: CN(C)c1[c]ccnc1[N+](=O)[O-] + hydrogen atom, [H]; 112.1
- C-H: CN(C)c1c[c]cnc1[N+](=O)[O-] + hydrogen atom, [H]; 113.3